Geometry and vibrations (computed, gas phase, Å, at the energy minimum)

**NC[C@@H]1S[C@@H](CCC(F)(F)F)S[C@@H]2[C@H]1NC[C@H]2N, C10H18F3N3S2**

Harmonic vibrations (cm^-1): 24, 29, 50, 64, 75, 102, 107, 133, 150, 166, 187, 218, 237, 250, 269, 279, 298, 344, 356, 369, 393, 413, 439, 467, 489, 543, 567, 612, 642, 681, 690, 700, 709, 784, 798, 818, 837, 853, 862, 872, 876, 928, 949, 974, 1003, 1035, 1044, 1066, 1073, 1080, 1095, 1120, 1127, 1137, 1140, 1176, 1183, 1195, 1207, 1220, 1243, 1247, 1260, 1287, 1290, 1295, 1306, 1332, 1334, 1336, 1350, 1357, 1360, 1379, 1422, 1429, 1431, 1482, 1484, 1504, 1510, 1520, 1648, 1656, 2972, 2977, 3047, 3053, 3055, 3056, 3064, 3070, 3072, 3074, 3101, 3125, 3132, 3496, 3496, 3500, 3589, 3593
Zero-point energy: 185.0 kcal/mol
Entropy at 298.15 K (vibrations below 60 cm^-1 counted as 60): 586.4 J/(mol K)
Rotational constants (GHz): 0.612, 0.171, 0.150

36
NC[C@@H]1S[C@@H](CCC(F)(F)F)S[C@@H]2[C@H]1NC[C@H]2N C10H18F3N3S2
C 0.367 0.672 3.194
S 0.493 1.492 0.643
F -0.850 3.073 -4.388
C 0.279 -2.512 -0.100
H -1.663 1.509 3.437
H 0.985 0.504 -3.587
C 0.257 0.663 -0.946
H 2.051 0.016 4.161
N -1.705 -0.216 2.224
H 0.776 -0.992 4.318
H -0.334 -2.663 -2.033
H -0.743 2.340 -1.841
H -1.363 -0.000 4.292
H 0.602 -3.912 -1.556
H 1.014 2.406 -1.911
C -0.832 -1.559 0.321
C 0.181 2.224 -4.481
H 1.126 0.034 -1.146
C -1.172 0.541 3.365
H 0.453 -3.205 0.726
H -1.753 -2.137 0.412
H -0.308 -1.737 2.350
C -0.554 -0.910 1.668
N -0.135 -3.287 -1.261
F 1.301 2.955 -4.399
H -2.033 0.435 1.519
H 1.594 -0.374 1.700
S -1.237 -0.357 -0.980
C 0.128 1.157 -3.423
H 0.684 1.715 3.229
C 0.610 0.087 1.784
H 1.212 -1.953 -0.246
N 1.047 -0.018 4.279
C 0.153 1.744 -2.017
F 0.147 1.692 -5.708
H -0.775 0.575 -3.597

**NC[C@@H]1S[C@@H](CCC(F)(F)F)S[C@H]2[C@H]1NC[C@H]2N, C10H18F3N3S2**

Harmonic vibrations (cm^-1): 23, 31, 42, 56, 77, 88, 119, 137, 150, 188, 188, 228, 232, 272, 282, 298, 304, 340, 356, 366, 394, 402, 441, 451, 485, 544, 567, 590, 632, 642, 673, 677, 734, 775, 804, 824, 854, 867, 869, 872, 894, 929, 956, 991, 1001, 1012, 1044, 1053, 1061, 1077, 1101, 1116, 1122, 1147, 1164, 1175, 1180, 1187, 1209, 1232, 1240, 1248, 1263, 1282, 1297, 1301, 1312, 1322, 1340, 1345, 1353, 1359, 1366, 1402, 1425, 1427, 1428, 1462, 1487, 1501, 1504, 1506, 1661, 1661, 2999, 3010, 3023, 3043, 3055, 3057, 3060, 3070, 3079, 3081, 3104, 3127, 3131, 3479, 3493, 3508, 3580, 3599
Zero-point energy: 185.2 kcal/mol
Entropy at 298.15 K (vibrations below 60 cm^-1 counted as 60): 584.5 J/(mol K)
Rotational constants (GHz): 0.503, 0.198, 0.170

36
NC[C@@H]1S[C@@H](CCC(F)(F)F)S[C@H]2[C@H]1NC[C@H]2N C10H18F3N3S2
C -1.060 0.707 1.515
H -1.611 1.239 -0.506
H 1.970 -0.723 0.822
C -4.340 1.417 -0.419
C -2.008 1.351 0.504
C 1.298 1.139 0.041
F -3.908 1.275 -1.681
H 2.926 1.866 -1.123
H 4.414 1.897 0.937
N 2.176 -0.808 -1.249
H -3.848 0.899 1.556
S 0.528 1.574 1.633
H 4.015 0.434 0.350
N 0.658 -3.547 0.365
H -1.478 0.818 2.518
H -0.472 -0.626 -0.980
H -3.399 -0.300 0.346
H 1.781 -0.348 -2.064
H 0.652 1.504 -0.764
N 3.642 1.261 0.798
C 0.510 -2.518 -0.650
H 2.644 -2.794 -0.765
H -0.235 -3.779 0.781
C -3.412 0.766 0.566
F -4.471 2.733 -0.198
H -2.040 2.420 0.716
C 1.884 -2.248 -1.325
H 1.258 -3.228 1.117
H 1.921 -2.591 -2.356
F -5.567 0.885 -0.361
C 0.103 -1.100 -0.177
C 2.638 1.866 -0.067
C 1.436 -0.365 -0.064
H 2.497 2.905 0.232
H -0.220 -2.884 -1.370
S -0.884 -1.096 1.326

**c1ccc(O[C@@H]2CCC[C@@H]3N[C@H]3C2)cc1, C13H17NO**

Harmonic vibrations (cm^-1): 39, 62, 70, 160, 209, 230, 251, 267, 324, 332, 385, 412, 421, 433, 490, 494, 518, 567, 601, 625, 704, 764, 772, 808, 833, 851, 867, 879, 882, 899, 902, 950, 974, 977, 996, 1014, 1019, 1044, 1053, 1069, 1088, 1101, 1110, 1118, 1136, 1162, 1170, 1195, 1214, 1235, 1249, 1263, 1273, 1279, 1312, 1320, 1331, 1342, 1349, 1359, 1377, 1387, 1404, 1409, 1487, 1490, 1492, 1500, 1504, 1512, 1531, 1634, 1651, 3015, 3026, 3034, 3047, 3063, 3075, 3083, 3090, 3115, 3126, 3141, 3182, 3189, 3204, 3211, 3217, 3505
Zero-point energy: 175.1 kcal/mol
Entropy at 298.15 K (vibrations below 60 cm^-1 counted as 60): 461.0 J/(mol K)
Rotational constants (GHz): 1.608, 0.304, 0.273

32
c1ccc(O[C@@H]2CCC[C@@H]3N[C@H]3C2)cc1 C13H17NO
H 2.216 2.948 2.226
C 0.687 -2.589 -1.497
C -0.107 0.147 -1.252
C -0.462 -0.546 0.087
C -1.058 3.214 3.026
C 1.232 -1.696 -2.571
H 0.467 -0.752 0.627
C 0.676 1.645 1.516
H -0.952 0.064 -1.939
C -1.245 -1.867 -0.045
H -1.739 3.818 3.608
C 0.303 3.514 3.009
H -0.338 -4.099 -2.479
H -2.312 -1.646 -0.066
H 2.010 -0.232 -1.203
H 1.272 -2.568 -0.584
H -0.009 1.210 -1.028
C 1.206 -0.286 -1.944
H 1.366 1.058 0.930
H -1.274 -2.098 -2.203
H 1.450 0.455 -2.707
C 1.158 2.726 2.254
C -1.551 2.142 2.301
H -1.047 -2.507 0.814
H -2.603 1.895 2.306
N -0.148 -3.802 -1.528
H 0.593 -1.735 -3.457
O -1.274 0.311 0.887
C -0.685 1.348 1.545
H 0.686 4.350 3.575
C -0.767 -2.479 -1.326
H 2.249 -1.944 -2.880

**c1ccc(O[C@@H]2CCC[C@H]3N[C@@H]3C2)cc1, C13H17NO**

Harmonic vibrations (cm^-1): 37, 68, 77, 129, 196, 229, 235, 295, 317, 356, 394, 416, 422, 460, 478, 496, 520, 578, 621, 652, 705, 761, 765, 804, 834, 847, 852, 875, 880, 900, 909, 957, 973, 979, 997, 1004, 1017, 1029, 1047, 1053, 1071, 1084, 1104, 1125, 1159, 1166, 1170, 1194, 1201, 1235, 1260, 1266, 1277, 1284, 1312, 1327, 1329, 1347, 1359, 1370, 1379, 1394, 1401, 1414, 1483, 1487, 1490, 1492, 1504, 1520, 1532, 1635, 1651, 3018, 3038, 3042, 3045, 3047, 3080, 3084, 3094, 3096, 3122, 3149, 3183, 3190, 3203, 3211, 3219, 3502
Zero-point energy: 175.1 kcal/mol
Entropy at 298.15 K (vibrations below 60 cm^-1 counted as 60): 460.3 J/(mol K)
Rotational constants (GHz): 1.329, 0.339, 0.321

32
c1ccc(O[C@@H]2CCC[C@H]3N[C@@H]3C2)cc1 C13H17NO
H 0.920 -2.767 -1.456
H -2.764 4.836 -0.190
H -0.813 -2.066 1.779
H -0.972 4.655 1.521
C -0.118 -0.857 -1.432
C -2.619 2.770 -0.750
H -0.273 -2.980 0.396
H 2.513 -3.215 0.204
H 2.526 -0.539 -2.435
H 1.409 -0.998 2.009
C 2.479 -2.187 0.567
C 1.117 -1.702 -1.464
C -0.982 1.451 0.422
H 2.095 -0.219 -0.256
C -0.642 -0.889 0.034
N 2.470 -1.453 -1.997
C -2.266 3.893 -0.018
C -1.259 3.789 0.940
H -0.888 -1.216 -2.118
C -0.128 -2.039 0.930
H -3.396 2.835 -1.500
C 1.297 -1.973 1.532
C -0.620 2.581 1.160
H 3.419 -1.978 1.079
O -0.299 0.314 0.725
C -1.984 1.546 -0.541
H 0.101 0.178 -1.699
H 0.159 2.483 1.903
H 1.342 -2.714 2.332
C 2.183 -1.256 -0.564
H -2.274 0.692 -1.134
H -1.733 -0.972 0.022